# Isomers, computed (isolated molecules, 298.15 K)

## C12H24FN2OPS (±0.012 eV)

isomer: enthalpy above the lowest of these (eV)
- CN(C)[C@@H]1N[C@@H]2C[C@H](F)C[C@H](P(C)C)[C@@]2(S)CO1: 0.000
- CN(C)[C@@H]1N[C@@H]2C[C@@H](F)C[C@@H](P(C)C)[C@]2(S)CO1: 0.018
- CN(C)[C@@H]1N[C@@H]2C[C@@H](F)C[C@@H](P(C)C)[C@@]2(S)CO1: 0.025
- CN(C)[C@@H]1N[C@@H]2C[C@H](F)C[C@@H](P(C)C)[C@@]2(S)CO1: 0.035

## C7H7FN4O2 (±0.01 eV)

- C#Cc1n[nH]c([C@@H](F)CO/C=N\O)n1: 0.000
- C#Cc1n[nH]c([C@@H](F)CO/C=N/O)n1: 0.053

## C16H21N5OS (±0.014 eV)

- C[C@@H](c1cncnc1)[C@H](COC[C@H]1CCCS1)c1cnnnc1: 0.000
- C[C@@H](c1cncnc1)[C@H](COC[C@@H]1CCCS1)c1cnnnc1: 0.008
- C[C@@H](c1cncnc1)[C@@H](COC[C@@H]1CCCS1)c1cnnnc1: 0.072
- C[C@@H](c1cncnc1)[C@@H](COC[C@H]1CCCS1)c1cnnnc1: 0.083

## C15H13N5O2 (±0.04 eV)

- O=C(Nc1ccccc1[C@@H](O)n1cccn1)c1ncccn1: 0.000
- O=[N+]([O-])c1cc(Cc2cnn(Cc3ccccc3)n2)ccn1: 3.235

## C10H10N4O (±0.011 eV)

- C(=C\c1ccccc1)/CNc1nnno1: 0.000
- C(=C/c1ccccc1)/CNc1nnno1: 0.082

## C5H4F5NO2 (±0.01 eV)

- O=C(COC(F)(F)F)/N=C/C(F)F: 0.000
- O=C(COC(F)(F)F)/N=C\C(F)F: 0.089